Calculated positions (bohr) and forces (hartree/bohr, ±0.00018), a distorted molecule. Atoms in the order of the SMILES, hydrogens last

**Nc1ccc(CO/C=C\O)cc1**

Energy above the relaxed shape: 0.0466 hartree

atom x y z Fx Fy Fz
N1 -6.344 2.377 -3.431 -0.0535 0.0091 0.0323
C2 -3.975 1.993 -2.322 -0.0513 -0.0037 -0.0254
C3 -2.050 1.238 -3.932 0.0332 -0.0080 0.0562
C4 0.329 0.746 -2.790 0.0018 0.0131 -0.0474
C5 0.856 1.296 -0.324 -0.0483 0.0190 0.0230
C6 3.340 0.993 0.877 -0.0105 -0.0369 -0.0245
O7 3.318 -0.802 2.884 0.0145 0.0446 0.0150
C8 2.716 -3.134 2.222 0.0348 -0.0656 0.0362
C9 3.888 -5.113 3.453 -0.0106 0.0700 -0.0249
O10 5.792 -4.666 5.104 0.0099 0.0132 0.0162
C11 -1.196 2.203 1.096 -0.0421 0.0040 0.0569
C12 -3.792 2.406 0.247 0.1296 -0.0216 -0.0377
H13 -7.967 2.394 -2.188 0.0453 -0.0006 -0.0297
H14 -6.821 1.555 -5.071 0.0076 -0.0039 -0.0014
H15 -2.506 0.804 -5.804 0.0007 -0.0031 -0.0261
H16 1.958 0.357 -3.994 -0.0064 -0.0094 -0.0006
H17 4.038 2.715 1.484 0.0143 0.0305 0.0238
H18 4.519 0.343 -0.642 0.0175 -0.0070 -0.0041
H19 1.346 -3.429 0.873 -0.0304 -0.0057 -0.0276
H20 3.502 -7.001 3.002 -0.0030 -0.0221 0.0001
H21 6.030 -2.824 5.389 -0.0105 -0.0276 -0.0110
H22 -0.986 2.597 3.235 0.0050 -0.0067 -0.0375
H23 -5.237 2.928 1.357 -0.0476 0.0183 0.0380